# Enthalpies of isomers, calculated (isolated molecules, 298.15 K, from a machine-learned potential, ±0.4 kcal/mol)

## C12H17FN2O2S

isomer: relative enthalpy (kcal/mol)
O/N=C/C1(COc2nc(F)cs2)CCCCCC1: 0.0
O/N=C\C1(COc2nc(F)cs2)CCCCCC1: 2.3

## C5H10BFO4

C[C@@H](CB(O)O)OC(=O)CF: 0.0
O=C(CCF)C[C@@H](O)B(O)O: 12.1